Computed heats of reaction (isolated molecules, 298.15 K, machine-learned potential, ±0.8 kcal/mol)

reaction	type	heat of reaction (kcal/mol)
methanol, CO + Cc1cc([N+](=O)[O-])cc(C(C)(C)C)c1 -> CC(C)(C)c1cc(CO)cc([N+](=O)[O-])c1 + methane, C	reverse of the exchange of groups with methane	-4.4